Calculated positions (Å) and forces (eV/Å, ±0.009), distorted molecules. Atoms in the order of the SMILES, hydrogens last

C[C@H](C#N)CO:

Energy above the relaxed shape: 0.270 eV

atom  x (Å)   y (Å)   z (Å)   Fx (eV/Å)  Fy (eV/Å)  Fz (eV/Å)
C1    0.291   0.484   -1.495  0.520      -0.682     -0.326
C2    -0.383  -0.109  -0.270  -0.113     -0.940     0.500
C3    -1.254  0.856   0.393   3.958      -4.716     -3.576
N4    -1.876  1.598   0.921   -4.137     4.910      3.570
C5    0.633   -0.627  0.805   0.075      -0.718     -1.440
O6    0.015   -1.267  1.896   0.587      -0.185     -0.768
H7    0.941   -0.276  -1.958  -0.348     0.147      0.112
H8    0.947   1.291   -1.225  0.158      0.535      0.187
H9    -0.411  0.834   -2.248  -0.074     -0.029     0.149
H10   -1.004  -0.977  -0.558  0.213      0.413      0.114
H11   1.257   -1.402  0.318   -0.261     0.504      0.241
H12   1.269   0.212   1.074   0.144      0.085      0.362
H13   -0.428  -0.585  2.365   -0.722     0.676      0.877

Bond to hydrogen, length, relaxed length, force on H away from its neighbour:
C1–H7 1.102 1.087 -0.354
C1–H8 1.074 1.089 0.545
C1–H9 1.087 1.087 -0.065
C2–H10 1.105 1.091 -0.474
C5–H11 1.108 1.089 -0.606
C5–H12 1.087 1.094 0.240
O6–H13 0.939 0.960 1.270

C#C/N=C\C=C\[SiH3]:

Energy above the relaxed shape: 1.681 eV

atom  x (Å)   y (Å)   z (Å)   Fx (eV/Å)  Fy (eV/Å)  Fz (eV/Å)
C1    1.326   -2.817  -1.729  10.311     -3.503     -18.912
C2    0.823   -2.647  -0.808  -12.077    4.270      22.128
N3    0.132   -2.544  0.506   1.363      -0.520     -2.515
C4    -0.272  -1.403  0.945   0.460      -0.301     -0.804
C5    -0.130  -0.116  0.282   -0.052     0.127      0.063
C6    -0.590  1.020   0.836   0.020      0.022      -0.036
Si7   -0.426  2.685   0.025   -0.013     -0.032     0.023
H8    1.827   -2.987  -2.649  -0.033     0.002      0.067
H9    -0.769  -1.410  1.911   0.007      -0.084     0.017
H10   0.367   -0.115  -0.682  0.004      -0.008     -0.008
H11   -1.075  0.936   1.806   0.004      0.002      -0.010
H12   -1.760  3.276   -0.190  0.002      0.007      -0.008
H13   0.352   3.593   0.888   0.006      0.011      0.000
H14   0.262   2.505   -1.267  -0.001     0.005      -0.003

Bond to hydrogen, length, relaxed length, force on H away from its neighbour:
C1–H8 1.061 1.061 -0.074
C4–H9 1.086 1.086 0.012
C5–H10 1.085 1.085 0.009
C6–H11 1.088 1.088 -0.011
Si7–H12 1.475 1.475 0.002
Si7–H13 1.475 1.475 0.010
Si7–H14 1.475 1.475 0.002